## Conformers of C1C[C@@H]2CC[C@H]3CC[C@@H]3[C@@H]2CO1, calculated (isolated molecules, atoms numbered as in the SMILES, hydrogens last, from a machine-learned potential, ±0.4 kJ/mol)

| conformer | shape | energy above the lowest (kJ/mol) |
| --- | --- | --- |
| 1 | C4 on C3 axial; C9 on C10 equatorial; C2 on C3 equatorial; C7 on C6 equatorial; C8 on C9 equatorial; C11 on C10 axial | 0.0 |
| 2 | differs in other angles | 21.2 |
| 3 | differs in other angles | 24.4 |